Computed reaction enthalpies from bond strengths (gas phase, 298.15 K, bond dissociation enthalpies in kcal/mol, machine-learned potential, ±0.5 kcal/mol)

CC(C)(O)CCO + Cl → CC(C)(O)C(Cl)CO + [H][H]
Broken: C-H in CC(C)(O)CCO 100.9, Cl-H in Cl 103.0
Formed: C-Cl in CC(C)(O)C(Cl)CO 86.2, H-H in [H][H] 104.1
ΔH = 203.9 - 190.3 = 13.6 kcal/mol